Conformers of CCc1cnccc1NC(C)=O (computed, gas phase, atoms numbered as in the SMILES, hydrogens last, machine-learned potential, ±0.4 kJ/mol)

| conformer | shape | energy above the lowest (kJ/mol) |
| --- | --- | --- |
| 1 | C1-C2-C3-C4 -101°; C7-C8-N9-C10 -3°; C8-N9-C10-C11 -177° | 0.00 |
| 2 | C1-C2-C3-C4 -1°; C7-C8-N9-C10 -1°; C8-N9-C10-C11 -179° | 2.50 |
| 3 | C1-C2-C3-C4 -104°; C7-C8-N9-C10 41°; C8-N9-C10-C11 -3° | 10.79 |
| 4 | C1-C2-C3-C4 -105°; C7-C8-N9-C10 -119°; C8-N9-C10-C11 172° | 11.57 |
| 5 | C1-C2-C3-C4 -4°; C7-C8-N9-C10 37°; C8-N9-C10-C11 2° | 13.51 |